Calculated geometry (isolated molecules, Å, at the energy minimum)

13
C5H6FN
N 0.482 -0.945 -3.443
C -0.211 1.029 0.661
C -0.583 0.456 -0.483
C -0.313 -0.953 -0.945
C 0.571 0.484 1.808
H -1.231 -1.541 -0.895
H 0.429 -1.451 -0.331
H -1.159 1.057 -1.174
H -0.508 2.060 0.817
H 1.525 1.006 1.895
H 0.015 0.626 2.736
F 0.846 -0.868 1.695
C 0.137 -0.960 -2.340

Structure: N#CC/C=C\CF

23
C11H11N
H -0.722 -1.684 3.163
H 1.247 -2.535 0.410
C 0.253 -0.982 1.388
H -1.709 3.786 -1.434
H 1.842 1.459 -0.862
H 0.230 -1.726 -1.738
C 0.762 -1.570 0.307
N 1.508 -3.874 2.883
H 0.727 3.657 -1.010
H 0.798 -0.872 3.458
H -3.018 1.702 -1.707
C 0.727 -1.003 -1.086
C -1.322 0.418 -1.437
C 0.776 1.513 -1.046
C 0.050 0.333 -1.203
C -1.955 1.654 -1.519
H 1.754 -0.928 -1.452
C 0.148 2.751 -1.127
H -0.236 -0.019 1.306
C 0.968 -2.852 2.851
C -1.220 2.824 -1.364
C 0.291 -1.558 2.778
H -1.896 -0.492 -1.559

Structure: N#CC/C=C/Cc1ccccc1

23
C11H11N
H -0.414 1.724 4.080
C 0.461 0.272 1.144
H 1.586 1.187 2.720
C 1.500 -1.139 -2.567
N 3.682 -0.453 -1.285
C -0.539 0.133 -1.785
H -2.662 1.102 3.254
C -0.523 1.220 3.130
H -2.906 -0.052 1.086
H 1.341 0.051 0.553
C 0.513 -0.000 -2.594
C 2.731 -0.764 -1.862
H -1.156 1.016 -1.909
H 1.769 -1.432 -3.582
C -1.785 0.871 2.666
H 1.089 -2.018 -2.076
H -0.347 -1.689 -0.664
C -0.803 -0.086 0.672
H -1.985 -1.077 -0.801
C -1.921 0.221 1.443
C -0.944 -0.778 -0.665
C 0.601 0.918 2.366
H 0.712 0.773 -3.325

Structure: N#CC/C=C\Cc1ccccc1

21
C10H9NO
C -1.812 -2.757 -0.229
H -0.531 -2.047 -1.817
N 4.314 2.746 0.830
H 1.059 3.360 -0.478
H 2.925 2.110 -1.903
C 2.596 1.802 -0.909
C -2.350 -2.479 1.025
H -3.018 -3.184 1.498
C 3.563 2.321 0.062
C 0.147 1.503 -0.567
C 1.208 2.302 -0.627
H -0.852 1.866 -0.363
H -0.869 0.526 1.581
O 0.249 0.167 -0.834
C -0.956 -1.854 -0.842
H -2.063 -3.678 -0.735
C -0.636 -0.669 -0.189
C -2.018 -1.294 1.666
H -2.420 -1.075 2.645
C -1.153 -0.381 1.067
H 2.615 0.715 -0.880

Structure: N#CC/C=C\Oc1ccccc1

12
C4H4N2O2
H -0.527 1.066 1.359
H 0.302 0.754 -1.443
C -0.156 0.371 0.618
H -1.088 -0.260 -1.209
N 1.214 -1.633 0.263
C -1.442 1.781 -0.915
N -2.130 2.707 -0.984
O 1.892 -2.467 0.845
C -0.571 0.610 -0.808
H 0.880 -0.719 2.128
O 1.005 -1.611 -0.945
C 0.621 -0.601 1.091

Structure: N#CC/C=C\[N+](=O)[O-]

13
C5H6BrN
Br -3.070 -0.523 0.253
C -0.093 0.527 -0.657
H 0.845 2.205 0.352
H 0.474 0.675 -1.576
N 3.016 -0.027 0.787
H 0.121 1.024 1.440
C 0.687 1.140 0.516
H 0.500 -1.604 -0.587
C -0.341 -0.932 -0.452
H -1.609 -2.553 0.070
H -1.036 1.060 -0.753
C -1.487 -1.493 -0.080
C 1.993 0.501 0.687

Structure: N#CCC/C=C\Br